**Enthalpies of isomers of C6H10F2O (calculated, isolated molecules, 298.15 K, machine-learned potential, ±0.4 kcal/mol)**

isomer: ΔH relative to the lowest isomer listed (kcal/mol)
- OC[C@@H]1CC[C@H]1C(F)F: 22.4
- CC(=O)CCCC(F)F: 0.0
- FC(F)[C@@H]1CCCCO1: 8.2